Conformers of CC(=O)O[C@@H](C[SiH3])[C@H]1CO1 (calculated, gas phase, atoms numbered as in the SMILES, hydrogens last, ±0.4 kJ/mol):

{"conformer": "1", "shape": "C1-C2-O4-C5 -179°; C2-O4-C5-C6 152°; O4-C5-C6-Si7 -179°; O4-C5-C8-C9 98°", "relative_energy_kj_per_mol": 0.0}
{"conformer": "2", "shape": "C1-C2-O4-C5 -180°; C2-O4-C5-C6 154°; O4-C5-C6-Si7 -56°; O4-C5-C8-C9 99°", "relative_energy_kj_per_mol": 0.0}
{"conformer": "3", "shape": "C1-C2-O4-C5 -179°; C2-O4-C5-C6 82°; O4-C5-C6-Si7 178°; O4-C5-C8-C9 93°", "relative_energy_kj_per_mol": 1.7}
{"conformer": "4", "shape": "C1-C2-O4-C5 -177°; C2-O4-C5-C6 76°; O4-C5-C6-Si7 39°; O4-C5-C8-C9 97°", "relative_energy_kj_per_mol": 2.8}
{"conformer": "5", "shape": "C1-C2-O4-C5 -180°; C2-O4-C5-C6 153°; O4-C5-C6-Si7 45°; O4-C5-C8-C9 100°", "relative_energy_kj_per_mol": 3.0}